Computed geometry (gas phase, Å, at the energy minimum)

CBc1cccs1, C5H7BS

Rotational constants (GHz): 4.940, 1.695, 1.271

14
CBc1cccs1 C5H7BS
H 1.713 0.305 1.595
H 0.447 -3.498 -0.049
B -0.333 1.445 -0.115
C 1.153 -0.397 0.994
H -2.260 2.376 -0.573
C -1.481 1.824 -1.105
H -1.098 2.522 -1.855
C 1.360 -1.792 1.003
C 0.149 0.019 0.134
H -1.945 0.986 -1.622
H 0.223 2.307 0.500
C 0.506 -2.440 0.143
S -0.528 -1.356 -0.659
H 2.094 -2.301 1.608

CC#CBCCC(=O)O, C6H9BO2

Rotational constants (GHz): 1.984, 1.332, 0.952

18
CC#CBCCC(=O)O C6H9BO2
H -2.095 -0.951 -2.083
C -1.870 -1.879 -1.560
H 1.345 1.507 -1.966
C 0.163 1.536 -0.526
C 0.070 -1.428 0.220
H -1.587 -2.641 -2.284
C -0.810 -1.658 -0.588
H -2.773 -2.214 -1.051
H 1.921 -1.707 1.640
C 0.119 1.478 0.977
H 2.173 0.936 1.416
O -0.786 1.691 -1.250
H 1.068 0.599 2.701
O 1.422 1.439 -1.007
C 1.164 0.561 1.609
H -0.891 1.174 1.241
H 0.247 2.507 1.322
B 1.123 -0.948 1.187

CC#CBCCN, C5H10BN

Rotational constants (GHz): 4.333, 1.375, 1.125

17
CC#CBCCN C5H10BN
N 0.747 1.780 -0.834
H -1.785 2.242 -0.048
H 0.752 -3.669 -1.246
H -2.833 -0.173 0.075
H 1.704 2.103 -0.877
C 0.250 1.847 0.542
C -1.236 1.525 0.571
H 2.069 -2.633 -0.676
C 1.080 -3.019 -0.437
H 0.419 2.862 0.903
H 0.755 0.815 -1.140
C 0.127 -1.937 -0.228
H 0.780 1.168 1.221
H -1.635 1.675 1.585
C -0.679 -1.044 -0.050
H 1.158 -3.620 0.467
B -1.672 0.078 0.174

CC#CBCc1ccccc1, C10H11B

Rotational constants (GHz): 2.137, 0.567, 0.492

22
CC#CBCc1ccccc1 C10H11B
H -0.111 -2.740 -1.527
C 0.400 -2.691 1.824
H 0.288 -3.316 2.699
H -0.376 -4.166 0.470
H -0.483 4.854 -0.003
H -1.305 3.995 1.297
C 0.918 -1.406 1.943
C 0.832 -0.187 -1.666
C 0.710 -1.079 -0.448
C 0.178 -2.366 -0.554
H 1.023 -0.796 -2.549
C -0.841 1.804 -0.995
B -0.589 0.482 -1.683
C -1.278 4.145 0.218
H 1.457 0.399 0.914
C 1.063 -0.604 0.818
H -2.228 4.576 -0.090
C -1.037 2.872 -0.449
C 0.029 -3.168 0.572
H 1.208 -1.026 2.913
H 1.645 0.523 -1.529
H -1.502 -0.105 -2.174